Bond strengths, calculated (gas phase, 298.15 K, ±0.5 kcal/mol)

**CC(F)C#N**

{"bond": "C-C", "radicals_formed": "methyl radical ([CH3]) + N#C[CH]F", "bond_dissociation_enthalpy_kcal_per_mol": 86.0}
{"bond": "C-H", "radicals_formed": "C[C](F)C#N + hydrogen atom ([H])", "bond_dissociation_enthalpy_kcal_per_mol": 90.9}
{"bond": "C-F", "radicals_formed": "C[CH]C#N + fluorine atom ([F])", "bond_dissociation_enthalpy_kcal_per_mol": 100.8}
{"bond": "C-H", "radicals_formed": "[CH2]C(F)C#N + hydrogen atom ([H])", "bond_dissociation_enthalpy_kcal_per_mol": 104.4}
{"bond": "C-C", "radicals_formed": "C[CH]F + [C]#N", "bond_dissociation_enthalpy_kcal_per_mol": 115.0}

**CC(C)(C)c1nc(CN)c[nH]1**

{"bond": "C-N", "radicals_formed": "[CH2]c1c[nH]c(C(C)(C)C)n1 + amino radical ([NH2])", "bond_dissociation_enthalpy_kcal_per_mol": 74.6}
{"bond": "C-C", "radicals_formed": "methyl radical ([CH3]) + C[C](C)c1nc(CN)c[nH]1", "bond_dissociation_enthalpy_kcal_per_mol": 75.3}
{"bond": "C-H", "radicals_formed": "CC(C)(C)c1nc([CH]N)c[nH]1 + hydrogen atom ([H])", "bond_dissociation_enthalpy_kcal_per_mol": 81.6}
{"bond": "N-H", "radicals_formed": "CC(C)(C)C1=NC(CN)=C[N]1 + hydrogen atom ([H])", "bond_dissociation_enthalpy_kcal_per_mol": 91.3}
{"bond": "N-H", "radicals_formed": "CC(C)(C)c1nc(C[NH])c[nH]1 + hydrogen atom ([H])", "bond_dissociation_enthalpy_kcal_per_mol": 100.0}
{"bond": "C-H", "radicals_formed": "[CH2]C(C)(C)c1nc(CN)c[nH]1 + hydrogen atom ([H])", "bond_dissociation_enthalpy_kcal_per_mol": 101.5}
{"bond": "C-C", "radicals_formed": "CC(C)(C)c1n[c]c[nH]1 + [CH2]N", "bond_dissociation_enthalpy_kcal_per_mol": 102.0}
{"bond": "C-C", "radicals_formed": "tert-butyl radical (C[C](C)C) + NCc1c[nH][c]n1", "bond_dissociation_enthalpy_kcal_per_mol": 106.0}
{"bond": "C-H", "radicals_formed": "CC(C)(C)c1nc(CN)[c][nH]1 + hydrogen atom ([H])", "bond_dissociation_enthalpy_kcal_per_mol": 119.9}

**CC(C)(C)c1cccc(C(=O)OCC=O)c1**

{"bond": "C-C", "radicals_formed": "methyl radical ([CH3]) + C[C](C)c1cccc(C(=O)OCC=O)c1", "bond_dissociation_enthalpy_kcal_per_mol": 76.3}
{"bond": "C-O", "radicals_formed": "CC(C)(C)c1cccc(C([O])=O)c1 + [CH2]C=O", "bond_dissociation_enthalpy_kcal_per_mol": 79.6}
{"bond": "C-C", "radicals_formed": "[CH2]OC(=O)c1cccc(C(C)(C)C)c1 + formyl radical ([CH]=O)", "bond_dissociation_enthalpy_kcal_per_mol": 80.6}
{"bond": "C-H", "radicals_formed": "CC(C)(C)c1cccc(C(=O)O[CH]C=O)c1 + hydrogen atom ([H])", "bond_dissociation_enthalpy_kcal_per_mol": 87.8}
{"bond": "C-H", "radicals_formed": "CC(C)(C)c1cccc(C(=O)OC[C]=O)c1 + hydrogen atom ([H])", "bond_dissociation_enthalpy_kcal_per_mol": 89.5}
{"bond": "C-C", "radicals_formed": "tert-butyl radical (C[C](C)C) + O=CCOC(=O)c1c[c]ccc1", "bond_dissociation_enthalpy_kcal_per_mol": 99.2}
{"bond": "C-O", "radicals_formed": "CC(C)(C)c1cccc([C]=O)c1 + [O]CC=O", "bond_dissociation_enthalpy_kcal_per_mol": 100.2}
{"bond": "C-H", "radicals_formed": "[CH2]C(C)(C)c1cccc(C(=O)OCC=O)c1 + hydrogen atom ([H])", "bond_dissociation_enthalpy_kcal_per_mol": 102.2}
{"bond": "C-C", "radicals_formed": "CC(C)(C)c1c[c]ccc1 + O=[C]OCC=O", "bond_dissociation_enthalpy_kcal_per_mol": 109.6}
{"bond": "C-H", "radicals_formed": "CC(C)(C)c1[c]ccc(C(=O)OCC=O)c1 + hydrogen atom ([H])", "bond_dissociation_enthalpy_kcal_per_mol": 111.5}
{"bond": "C-H", "radicals_formed": "CC(C)(C)c1[c]c(C(=O)OCC=O)ccc1 + hydrogen atom ([H])", "bond_dissociation_enthalpy_kcal_per_mol": 112.4}
{"bond": "C-H", "radicals_formed": "CC(C)(C)c1c[c]cc(C(=O)OCC=O)c1 + hydrogen atom ([H])", "bond_dissociation_enthalpy_kcal_per_mol": 112.7}
{"bond": "C-H", "radicals_formed": "CC(C)(C)c1cc[c]c(C(=O)OCC=O)c1 + hydrogen atom ([H])", "bond_dissociation_enthalpy_kcal_per_mol": 114.0}

**C=CC(NC=CC)C1CCC1**

{"bond": "C-N", "radicals_formed": "C=C[CH]C1CCC1 + CC=C[NH]", "bond_dissociation_enthalpy_kcal_per_mol": 54.7}
{"bond": "C-C", "radicals_formed": "C=C[CH]NC=CC + [CH]1CCC1", "bond_dissociation_enthalpy_kcal_per_mol": 68.0}
{"bond": "C-H", "radicals_formed": "C=C[C](NC=CC)C1CCC1 + hydrogen atom ([H])", "bond_dissociation_enthalpy_kcal_per_mol": 79.4}
{"bond": "N-H", "radicals_formed": "C=CC([N]C=CC)C1CCC1 + hydrogen atom ([H])", "bond_dissociation_enthalpy_kcal_per_mol": 82.4}
{"bond": "C-H", "radicals_formed": "[CH2]C=CNC(C=C)C1CCC1 + hydrogen atom ([H])", "bond_dissociation_enthalpy_kcal_per_mol": 84.7}
{"bond": "C-C", "radicals_formed": "vinyl radical ([CH]=C) + CC=CN[CH]C1CCC1", "bond_dissociation_enthalpy_kcal_per_mol": 91.5}
{"bond": "C-N", "radicals_formed": "C=CC([NH])C1CCC1 + [CH]=CC", "bond_dissociation_enthalpy_kcal_per_mol": 99.0}
{"bond": "C-H", "radicals_formed": "C=CC(NC=CC)[C]1CCC1 + hydrogen atom ([H])", "bond_dissociation_enthalpy_kcal_per_mol": 99.3}
{"bond": "C-H", "radicals_formed": "C=CC(NC=CC)C1C[CH]C1 + hydrogen atom ([H])", "bond_dissociation_enthalpy_kcal_per_mol": 100.3}
{"bond": "C-H", "radicals_formed": "C=CC(NC=CC)C1[CH]CC1 + hydrogen atom ([H])", "bond_dissociation_enthalpy_kcal_per_mol": 100.6}
{"bond": "C-C", "radicals_formed": "[CH]=CNC(C=C)C1CCC1 + methyl radical ([CH3])", "bond_dissociation_enthalpy_kcal_per_mol": 101.7}
{"bond": "C-H", "radicals_formed": "C=CC(N[C]=CC)C1CCC1 + hydrogen atom ([H])", "bond_dissociation_enthalpy_kcal_per_mol": 106.7}
{"bond": "C-H", "radicals_formed": "C=[C]C(NC=CC)C1CCC1 + hydrogen atom ([H])", "bond_dissociation_enthalpy_kcal_per_mol": 107.4}
{"bond": "C-H", "radicals_formed": "C=CC(NC=[C]C)C1CCC1 + hydrogen atom ([H])", "bond_dissociation_enthalpy_kcal_per_mol": 109.7}
{"bond": "C-H", "radicals_formed": "[CH]=CC(NC=CC)C1CCC1 + hydrogen atom ([H])", "bond_dissociation_enthalpy_kcal_per_mol": 111.4}